A distorted molecule: calculated positions (Å) and forces (kcal/mol/Å, ±0.2); atoms in the order of the SMILES, hydrogens last

CC#C/C=N/OC(=O)CSC:

Energy above the relaxed shape: 132.2 kcal/mol

C1: at (-3.823, -2.699, -1.752); force (-29.1, 91.8, 10.2)
C2: at (-2.638, -1.783, -1.893); force (106.8, 2.4, 65.2)
C3: at (-1.488, -1.308, -1.528); force (-92.6, -28.5, -64.7)
C4: at (-0.171, -0.592, -1.663); force (-250.6, -146.0, -16.7)
N5: at (-0.065, 0.185, -0.792); force (27.6, 134.5, 129.0)
O6: at (1.196, 0.589, -1.007); force (132.3, 89.5, 15.8)
C7: at (1.736, 1.663, -0.229); force (-65.8, -9.1, 46.9)
O8: at (2.759, 2.228, -0.409); force (13.1, -14.9, -29.0)
C9: at (0.892, 1.925, 1.083); force (-45.3, 175.2, -136.4)
S10: at (1.147, 0.798, 2.167); force (-26.4, -148.2, 130.5)
C11: at (2.858, 0.830, 2.779); force (-72.5, 256.9, -211.1)
H12: at (-4.509, -2.271, -0.958); force (25.9, -12.7, -4.3)
H13: at (-3.722, -3.740, -1.570); force (12.4, -15.3, -9.7)
H14: at (-4.431, -2.342, -2.578); force (-6.3, -29.3, -16.8)
H15: at (0.373, -1.048, -2.286); force (117.9, -52.6, -108.7)
H16: at (1.035, 3.068, 1.366); force (11.0, -48.2, -7.0)
H17: at (-0.254, 2.064, 0.744); force (54.5, -28.4, 25.0)
H18: at (3.353, 1.032, 1.795); force (23.5, -32.3, 32.7)
H19: at (2.866, 1.989, 3.150); force (7.1, -53.2, -9.6)
H20: at (3.106, 0.381, 3.541); force (56.4, -131.6, 158.7)